Reaction energies (calculated, gas phase, 298.15 K, from a machine-learned potential, ±3 kJ/mol)

reaction: type; heat of reaction (kJ/mol); ΔG (kJ/mol)
FC1C=CC(F)C=C1 + BrBr (bromine) = FC1C=CC(F)C(Br)C1Br: addition of bromine to the C=C bond; -108.5; -60.8
FC1C=CC(F)C=C1 + ClCl (chlorine) = FC1C=CC(F)(Cl)C=C1 + Cl (hydrogen chloride): chlorination of a saturated carbon; -130.9; -129.6
FC1C=CC(F)C=C1 + [H][H] (hydrogen) = FC1C=CC(F)CC1: hydrogenation of the C=C bond; -127.1; -89.2
FC1C=CC(F)C=C1 + Cl (hydrogen chloride) = FC1C=CC(F)C(Cl)C1: addition of hydrogen chloride to the C=C bond; -62.8; -18.0
N#CC1C=CCC=C1 + ClCl (chlorine) = N#CC1C=CC(Cl)C=C1 + Cl (hydrogen chloride): chlorination of a saturated carbon; -120.5; -117.6
N#CC1C=CCC=C1 + Br (hydrogen bromide) = N#CC1C=CCCC1Br: addition of hydrogen bromide to the C=C bond; -66.1; -18.6
N#CC1C=CCC=C1 + O (water) = N#CC1C=CCCC1O: addition of water to the C=C bond; -45.9; 3.2
N#CC1C=CCC=C1 + Cl (hydrogen chloride) = N#CC1C=CCCC1Cl: addition of hydrogen chloride to the C=C bond; -58.5; -11.2
N#CCC1C=CCC=C1 + O (water) = NC(=O)CC1C=CCC=C1: addition of water to the C≡N bond; -71.2; -26.1
N#CCC1C=CCC=C1 + Cl (hydrogen chloride) = N#CCC1C=CCCC1Cl: addition of hydrogen chloride to the C=C bond; -61.8; -14.9
N#CCC1C=CCC=C1 + BrBr (bromine) = N#CCC1C=CCC(Br)C1Br: addition of bromine to the C=C bond; -116.5; -65.2
N#CCC1C=CCC=C1 + [H][H] (hydrogen) = N#CCC1C=CCCC1: hydrogenation of the C=C bond; -114.1; -76.0
O=C(O)C1C=CCC=C1 + BrBr (bromine) = O=C(O)C1C=CCC(Br)C1Br: addition of bromine to the C=C bond; -118.8; -68.1
O=C(O)C1C=CCC=C1 + ClCl (chlorine) = O=C(O)C1(Cl)C=CCC=C1 + Cl (hydrogen chloride): chlorination of a saturated carbon; -117.8; -114.6
O=C(O)C1C=CCC=C1 + Br (hydrogen bromide) = O=C(O)C1C=CCC(Br)C1: addition of hydrogen bromide to the C=C bond; -73.0; -25.7
O=C(O)C1C=CCC=C1 + ClCl (chlorine) = O=C(O)C1C=CC(Cl)C=C1 + Cl (hydrogen chloride): chlorination of a saturated carbon; -124.1; -121.2
OC1C=CC(CF)C=C1 + Br (hydrogen bromide) = OC1C=CC(CF)C(Br)C1: addition of hydrogen bromide to the C=C bond; -65.2; -19.3
OC1C=CC(CF)C=C1 + Cl (hydrogen chloride) = OC1C=CC(CF)CC1Cl: addition of hydrogen chloride to the C=C bond; -64.4; -18.1
OC1C=CC(CF)C=C1 + Cl (hydrogen chloride) = OC1C=CC(CF)C(Cl)C1: addition of hydrogen chloride to the C=C bond; -60.3; -14.1
OC1C=CC(CF)C=C1 + BrBr (bromine) = OC1C=CC(CF)C(Br)C1Br: addition of bromine to the C=C bond; -115.8; -64.6
OC1C=CCC=C1 + BrBr (bromine) = OC1C=CCC(Br)C1Br: addition of bromine to the C=C bond; -118.5; -68.2
OC1C=CCC=C1 + Cl (hydrogen chloride) = OC1C=CCCC1Cl: addition of hydrogen chloride to the C=C bond; -63.5; -17.0
OC1C=CCC=C1 + O (water) = OC1C=CCCC1O: addition of water to the C=C bond; -43.1; 6.6
OC1C=CCC=C1 + O (water) = OC1C=CCC(O)C1: addition of water to the C=C bond; -36.0; 11.6